Computed conformers (isolated molecules, atoms numbered as in the SMILES, hydrogens last, machine-learned potential, ±0.1 kcal/mol)

**C=CNC(=O)c1ccc(OCCC[C@H](F)[C@@H]2CCNCN2)cn1**

conformer: shape, ΔE (kcal/mol)
1: C1-C2-N3-C4 -180°; C2-N3-C4-O5 0°; N3-C4-C6-C7 -179°; C8-C9-O10-C11 -5°; C9-O10-C11-C12 -77°; C14 on C16 equatorial, 0.00
2: C1-C2-N3-C4 180°; C2-N3-C4-O5 0°; N3-C4-C6-C7 180°; C8-C9-O10-C11 -2°; C9-O10-C11-C12 -178°; C14 on C16 equatorial, 1.76
3: C1-C2-N3-C4 180°; C2-N3-C4-O5 0°; N3-C4-C6-C7 180°; C8-C9-O10-C11 -177°; C9-O10-C11-C12 -101°; C14 on C16 equatorial, 2.76
4: C1-C2-N3-C4 0°; C2-N3-C4-O5 0°; N3-C4-C6-C7 -180°; C8-C9-O10-C11 0°; C9-O10-C11-C12 -180°; C14 on C16 equatorial; hydrogen bond N3-H···N23 2.14 Å, 3.02
5: C1-C2-N3-C4 -1°; C2-N3-C4-O5 0°; N3-C4-C6-C7 180°; C8-C9-O10-C11 -176°; C9-O10-C11-C12 77°; C14 on C16 equatorial; hydrogen bond N3-H···N23 2.15 Å, 4.05

**CS(=O)(=O)/C=C/C=N/c1ccncc1**

1: C1-S2-C5-C6 114°; C5-C6-C7-N8 179°; C7-N8-C9-C10 136°, 0.00
2: C1-S2-C5-C6 -113°; C5-C6-C7-N8 -179°; C7-N8-C9-C10 137°, 0.07
3: C1-S2-C5-C6 115°; C5-C6-C7-N8 -2°; C7-N8-C9-C10 134°, 1.51
4: C1-S2-C5-C6 -118°; C5-C6-C7-N8 -11°; C7-N8-C9-C10 -48°, 1.51
5: C1-S2-C5-C6 115°; C5-C6-C7-N8 0°; C7-N8-C9-C10 -138°, 1.51

**CS(=O)(=O)/C=C/C=N\c1ccncc1**

1: C1-S2-C5-C6 115°; C5-C6-C7-N8 179°; C7-N8-C9-C10 -82°, 0.00
2: C1-S2-C5-C6 114°; C5-C6-C7-N8 179°; C7-N8-C9-C10 -86°, 0.00
3: C1-S2-C5-C6 117°; C5-C6-C7-N8 36°; C7-N8-C9-C10 -111°, 1.89
4: C1-S2-C5-C6 180°; C5-C6-C7-N8 -180°; C7-N8-C9-C10 -92°, 3.38

**CS(=O)(=O)/C=C\C=N\c1ccncc1**

1: C1-S2-C5-C6 -104°; C5-C6-C7-N8 -179°; C7-N8-C9-C10 139°, 0.00
2: C1-S2-C5-C6 -115°; C5-C6-C7-N8 179°; C7-N8-C9-C10 -138°, 0.28
3: C1-S2-C5-C6 -180°; C5-C6-C7-N8 -176°; C7-N8-C9-C10 -43°, 1.47
4: C1-S2-C5-C6 -180°; C5-C6-C7-N8 -180°; C7-N8-C9-C10 -92°, 2.84
5: C1-S2-C5-C6 -86°; C5-C6-C7-N8 74°; C7-N8-C9-C10 -130°, 2.87

**C=CC1C=CNC=C1**

1: C1-C2-C3-C4 -118°, 0.00
2: C1-C2-C3-C4 7°, 0.56

**NNCO[C@H]1CCc2occc2C1**

1: H14-N1-N2-C3 88°; N1-N2-C3-O4 51°; N2-C3-O4-C5 79°; C3-O4-C5-C6 89°, 0.00
2: H14-N1-N2-C3 -31°; N1-N2-C3-O4 56°; N2-C3-O4-C5 -163°; C3-O4-C5-C6 170°, 0.19
3: H14-N1-N2-C3 27°; N1-N2-C3-O4 -50°; N2-C3-O4-C5 -73°; C3-O4-C5-C6 162°, 0.21
4: H14-N1-N2-C3 -86°; N1-N2-C3-O4 -56°; N2-C3-O4-C5 161°; C3-O4-C5-C6 72°, 0.33
5: H14-N1-N2-C3 87°; N1-N2-C3-O4 51°; N2-C3-O4-C5 95°; C3-O4-C5-C6 171°, 0.84